Calculated isomers (isolated molecules, 298.15 K)

**C14H19NO (±0.7 kcal/mol)**

isomer: ΔH relative to the lowest isomer listed (kcal/mol)
CN(C)c1ccc2cc(C(C)(C)C)oc2c1: 19.1
CC(C)(C)C/C=C/c1cccc(C(N)=O)c1: 0.0
C=C(C)C/N=C(\CCc1ccccc1)OC: 33.6

**C4H5ClO (±0.16 kcal/mol)**

C/C(Cl)=C/C=O: 0.0
C/C(Cl)=C\C=O: 0.8

**C13H12 (±0.2 kcal/mol)**

C1=C[C@@H]2[C@H](C=C1)[C@@H]2c1ccccc1: 2.0
C1=C[C@@H]2[C@H](C=C1)[C@H]2c1ccccc1: 0.0